# Electron affinities of radicals, computed (gas phase, 298.15 K, machine-learned potential, ±0.5 kcal/mol)

radical,anion,electron affinity (kcal/mol)
[NH]c1cc(C2CC2)n[nH]1,[NH-]c1cc(C2CC2)n[nH]1,36.6
NC1=CC(C2CC2)=N[N]1,Nc1cc(C2CC2)n[n-]1,48.5
O=C(O)[C]1CN(c2ccccc2)CCO1,O=C(O)[C-]1CN(c2ccccc2)CCO1,38.8
N#C[C](CC(N)=O)OC(F)(F)F,N#C[C-](CC(N)=O)OC(F)(F)F,58.5
N#CC(CC([NH])=O)OC(F)(F)F,N#CC(CC([NH-])=O)OC(F)(F)F,84.0
CCC1CCCC([NH])N1,CCC1CCCC([NH-])N1,24.9
CCC1CCCC(N)[N]1,CCC1CCCC(N)[N-]1,25.8
[CH2]C(=O)N=CC(F)(F)F,[CH2-]C(=O)N=CC(F)(F)F,60.9
[O]CC#CCCO,[O-]CC#CCCO,58.4
[O]CCC#CCO,[O-]CCC#CCO,57.1
[N-]=[N+]=NC(=O)[CH]B(O)O,[N-]=[N+]=NC(=O)[CH-]B(O)O,71.4
[N-]=[N+]=NC(=O)CB([O])O,[N-]=[N+]=NC(=O)CB([O-])O,84.0
[CH2]C(=O)NC1CC(Br)OC1=O,[CH2-]C(=O)NC1CC(Br)OC1=O,51.0
CC(=O)[N]C1CC(Br)OC1=O,CC(=O)[N-]C1CC(Br)OC1=O,77.9
CC(=O)N[C]1CC(Br)OC1=O,CC(=O)N[C-]1CC(Br)OC1=O,52.2
[CH2]C(=O)Oc1ccc2cc(C(C)(C)C)oc2c1,[CH2-]C(=O)Oc1ccc2cc(C(C)(C)C)oc2c1,50.5